Bond strengths of C[Si](C)(C)COC=O (computed, isolated molecules, 298.15 K, ±1.9 kJ/mol):

bond: radicals formed | bond dissociation enthalpy (kJ/mol)
C-Si: [CH3] (methyl radical) + C[Si](C)COC=O | 389.1
C-Si: C[Si](C)C + [CH2]OC=O | 365.3
C-O: [CH2][Si](C)(C)C + [O]C=O | 360.6
C-O: C[Si](C)(C)C[O] + [CH]=O (formyl radical) | 380.2
C-H: [CH2][Si](C)(C)COC=O + [H] (hydrogen atom) | 423.5
C-H: C[Si](C)(C)[CH]OC=O + [H] (hydrogen atom) | 393.3
C-H: C[Si](C)(C)CO[C]=O + [H] (hydrogen atom) | 412.8